## Enthalpies of isomers (computed, gas phase, 298.15 K)

### C10H9N3O2 (±1 kJ/mol)

isomer                      ΔH relative to the lowest isomer listed (kJ/mol)
N#Cc1ccc(CC(=O)O/N=C\N)cc1  0
N#Cc1ccc(CC(=O)O/N=C/N)cc1  16

### C10H10ClFO2 (±3 kJ/mol)

isomer                         ΔH relative to the lowest isomer listed (kJ/mol)
CC(=O)O[C@@H](F)Cc1ccc(Cl)cc1  0
O=C(Cc1ccc(F)cc1)[C@@H](O)CCl  70

### C12H18Si (±1 kJ/mol)

isomer                        ΔH relative to the lowest isomer listed (kJ/mol)
C#CC/C=C/C=C/C=C/[Si](C)(C)C  0
C#CC/C=C/C=C/C=C\[Si](C)(C)C  4
C#CC/C=C/C=C\C=C\[Si](C)(C)C  6
C#CC/C=C/C=C\C=C/[Si](C)(C)C  11